## Calculated conformers (isolated molecules, atoms numbered as in the SMILES, hydrogens last, ±0.1 kcal/mol)

### CS[C@@H](N)C(=O)OCC=O

conformer  shape                                                                                      ΔE (kcal/mol)
1          C1-S2-C3-N4 -65°; S2-C3-N4-H15 -40°; S2-C3-C5-O6 -98°; C3-C5-O7-C8 -174°; C5-O7-C8-C9 73°  0.00
2          C1-S2-C3-N4 -56°; S2-C3-N4-H15 -46°; S2-C3-C5-O6 -90°; C3-C5-O7-C8 -174°; C5-O7-C8-C9 69°  0.35
3          C1-S2-C3-N4 -56°; S2-C3-N4-H15 75°; S2-C3-C5-O6 -90°; C3-C5-O7-C8 -173°; C5-O7-C8-C9 -70°  0.64
4          C1-S2-C3-N4 179°; S2-C3-N4-H15 -58°; S2-C3-C5-O6 97°; C3-C5-O7-C8 175°; C5-O7-C8-C9 -73°   1.73
5          C1-S2-C3-N4 64°; S2-C3-N4-H15 70°; S2-C3-C5-O6 -98°; C3-C5-O7-C8 176°; C5-O7-C8-C9 -75°    2.30

### CS[C@@H](N)C(=O)OCCN

conformer  shape                                                                                      ΔE (kcal/mol)
1          C1-S2-C3-N4 -65°; S2-C3-N4-H15 -38°; S2-C3-C5-O6 -98°; C3-C5-O7-C8 -174°; C5-O7-C8-C9 94°  0.00
2          C1-S2-C3-N4 -57°; S2-C3-N4-H15 78°; S2-C3-C5-O6 -91°; C3-C5-O7-C8 -174°; C5-O7-C8-C9 80°   0.88
3          C1-S2-C3-N4 165°; S2-C3-N4-H15 65°; S2-C3-C5-O6 85°; C3-C5-O7-C8 176°; C5-O7-C8-C9 177°    1.30
4          C1-S2-C3-N4 165°; S2-C3-N4-H15 68°; S2-C3-C5-O6 87°; C3-C5-O7-C8 174°; C5-O7-C8-C9 -83°    1.80
5          C1-S2-C3-N4 167°; S2-C3-N4-H15 75°; S2-C3-C5-O6 -88°; C3-C5-O7-C8 -179°; C5-O7-C8-C9 96°   1.82

### CS[C@@H](N)C(=O)OCO

conformer  shape                                                                                                                      ΔE (kcal/mol)
1          C1-S2-C3-N4 -57°; S2-C3-N4-H14 76°; S2-C3-C5-O6 -90°; C3-C5-O7-C8 -174°; C5-O7-C8-O9 -69°; hydrogen bond O9-H···O6 2.22 Å  0.00
2          C1-S2-C3-N4 163°; S2-C3-N4-H14 -46°; S2-C3-C5-O6 -92°; C3-C5-O7-C8 -176°; C5-O7-C8-O9 68°; hydrogen bond O9-H···O6 2.24 Å  0.70
3          C1-S2-C3-N4 165°; S2-C3-N4-H14 -52°; S2-C3-C5-O6 86°; C3-C5-O7-C8 173°; C5-O7-C8-O9 69°; hydrogen bond O9-H···O6 2.22 Å    1.33
4          C1-S2-C3-N4 165°; S2-C3-N4-H14 -53°; S2-C3-C5-O6 88°; C3-C5-O7-C8 179°; C5-O7-C8-O9 -68°; hydrogen bond O9-H···O6 2.21 Å   1.37
5          C1-S2-C3-N4 63°; S2-C3-N4-H14 70°; S2-C3-C5-O6 -98°; C3-C5-O7-C8 180°; C5-O7-C8-O9 67°; hydrogen bond O9-H···O6 2.23 Å     2.48

### CSCOC(=O)[C@@H](N)C#N

conformer  shape                                                                                      ΔE (kcal/mol)
1          C1-S2-C3-O4 -67°; S2-C3-O4-C5 -78°; C3-O4-C5-O6 -10°; O4-C5-C7-N8 165°; C5-C7-N8-H17 163°  0.00
2          C1-S2-C3-O4 69°; S2-C3-O4-C5 -177°; C3-O4-C5-O6 -5°; O4-C5-C7-N8 176°; C5-C7-N8-H17 -60°   1.28
3          C1-S2-C3-O4 -72°; S2-C3-O4-C5 176°; C3-O4-C5-O6 -2°; O4-C5-C7-N8 154°; C5-C7-N8-H17 165°   1.66
4          C1-S2-C3-O4 -71°; S2-C3-O4-C5 172°; C3-O4-C5-O6 1°; O4-C5-C7-N8 -54°; C5-C7-N8-H17 63°     1.96
5          C1-S2-C3-O4 -71°; S2-C3-O4-C5 -179°; C3-O4-C5-O6 -1°; O4-C5-C7-N8 177°; C5-C7-N8-H17 -55°  2.27

### CSCOC(=O)[C@@H](N)C(F)(F)F

conformer  shape                                                                                     ΔE (kcal/mol)
1          C1-S2-C3-O4 -68°; S2-C3-O4-C5 -81°; C3-O4-C5-O6 -7°; O4-C5-C7-N8 151°; C5-C7-N8-H19 47°   0.00
2          C1-S2-C3-O4 72°; S2-C3-O4-C5 85°; C3-O4-C5-O6 1°; O4-C5-C7-N8 149°; C5-C7-N8-H19 168°     0.67
3          C1-S2-C3-O4 -68°; S2-C3-O4-C5 -81°; C3-O4-C5-O6 -7°; O4-C5-C7-N8 153°; C5-C7-N8-H19 40°   0.83
4          C1-S2-C3-O4 -71°; S2-C3-O4-C5 179°; C3-O4-C5-O6 -1°; O4-C5-C7-N8 145°; C5-C7-N8-H19 170°  1.42
5          C1-S2-C3-O4 -70°; S2-C3-O4-C5 175°; C3-O4-C5-O6 1°; O4-C5-C7-N8 -46°; C5-C7-N8-H19 -179°  1.84